Distorted molecules, computed positions (Å) and forces (eV/Å, ±0.009). Atoms in the order of the SMILES, hydrogens last

**CC(=O)O/C(C)=C\C1CC1**

Energy above the relaxed shape: 1.502 eV

atom x y z Fx Fy Fz
C1 2.539 -0.085 1.678 -5.571 -4.253 1.491
C2 1.755 -0.138 0.367 -0.053 -2.265 3.313
O3 2.080 0.376 -0.633 0.063 0.982 -2.012
O4 0.658 -0.991 0.550 0.994 0.685 -2.013
C5 -0.071 -1.142 -0.677 -0.695 -1.484 0.828
C6 0.338 -2.221 -1.658 4.822 4.604 2.095
C7 -1.204 -0.474 -0.716 -1.790 0.941 -1.376
C8 -1.614 0.512 0.315 -0.573 2.348 -1.916
C9 -2.411 1.829 -0.166 1.692 -1.884 0.857
C10 -0.989 1.900 0.415 0.023 -1.334 -2.349
H11 1.846 0.361 2.439 0.408 -0.581 -0.509
H12 3.259 0.555 1.598 4.756 3.182 -0.585
H13 2.779 -1.154 2.063 -0.129 2.019 -0.851
H14 -0.229 -2.220 -2.484 -2.296 -0.361 -2.698
H15 0.598 -3.109 -1.218 -0.034 -2.325 1.030
H16 1.380 -1.786 -1.981 -1.564 -0.978 0.077
H17 -1.933 -0.602 -1.579 1.223 -0.060 1.041
H18 -1.970 0.079 1.189 -0.541 -0.481 1.549
H19 -2.547 1.881 -1.248 0.076 0.231 0.472
H20 -3.229 2.107 0.482 0.007 0.155 -0.194
H21 -0.836 2.247 1.396 0.098 0.669 0.849
H22 -0.151 2.034 -0.317 -0.916 0.189 0.901

Bond to hydrogen, length, relaxed length, force on H away from its neighbour:
C1–H11 1.122 1.088 -0.828
C1–H12 0.967 1.083 5.698
C1–H13 1.161 1.086 -2.167
C6–H14 1.002 1.088 3.523
C6–H15 1.025 1.090 2.449
C6–H16 1.174 1.090 -1.771
C7–H17 1.137 1.082 -1.568
C8–H18 1.038 1.082 1.690
C9–H19 1.092 1.081 -0.466
C9–H20 1.080 1.078 -0.082
C10–H21 1.052 1.080 1.027
C10–H22 1.121 1.079 -1.251

**O=[N+]([O-])C/C=C\CP(=O)(O)O**

Energy above the relaxed shape: 0.288 eV

atom x y z Fx Fy Fz
O1 -1.492 1.214 -1.395 2.993 2.956 0.372
N2 -2.135 0.236 -1.414 -4.585 -1.948 -0.896
O3 -3.335 0.253 -1.734 0.653 -0.477 0.270
C4 -1.572 -1.078 -1.079 1.859 0.232 0.393
C5 -1.234 -1.145 0.375 1.299 0.407 -0.331
C6 -0.009 -0.909 0.894 -1.284 -0.546 -0.135
C7 1.216 -0.570 0.158 0.724 1.101 -0.224
P8 1.805 1.154 0.479 -1.110 -0.854 0.718
O9 2.943 1.521 -0.337 0.454 0.243 -0.329
O10 0.497 2.045 0.447 0.239 -0.226 -0.237
O11 2.073 1.139 2.052 1.308 0.448 0.041
H12 -0.664 -1.114 -1.683 -0.141 -0.287 -0.019
H13 -2.269 -1.823 -1.360 -0.665 -0.464 -0.369
H14 -2.049 -1.385 0.998 -0.665 -0.191 0.796
H15 0.086 -1.001 1.967 0.052 0.058 0.103
H16 1.131 -0.606 -0.926 -0.115 -0.202 -0.062
H17 2.050 -1.204 0.455 0.034 -0.045 -0.022
H18 -0.118 1.823 -0.274 0.147 0.077 0.145
H19 3.019 1.367 2.226 -1.197 -0.281 -0.212

Bond to hydrogen, length, relaxed length, force on H away from its neighbour:
C4–H12 1.091 1.084 -0.097
C4–H13 1.058 1.084 0.863
C5–H14 1.054 1.082 1.029
C6–H15 1.081 1.083 0.102
C7–H16 1.088 1.090 0.077
C7–H17 1.089 1.091 0.046
O10–H18 0.973 0.970 -0.218
O11–H19 0.989 0.961 -1.248

**C[S@@](=O)/N=C/C=C/Oc1ccccc1**

Energy above the relaxed shape: 6.498 eV

atom x y z Fx Fy Fz
C1 -4.704 2.906 -0.370 -1.888 0.646 3.703
S2 -3.275 3.675 0.319 3.188 -2.736 3.299
O3 -2.991 3.081 1.802 -1.477 1.701 -3.869
N4 -2.197 2.773 -0.718 -1.333 1.630 -1.723
C5 -1.322 1.982 -0.216 -5.657 4.767 5.036
C6 -0.501 1.298 -0.899 9.244 -7.265 -5.656
C7 0.509 0.402 -0.363 -7.315 5.621 2.880
O8 1.329 -0.265 -1.002 2.661 -1.914 -3.372
C9 1.945 -1.358 -0.495 3.536 -1.348 -0.538
C10 3.311 -1.645 -0.926 -6.351 -2.489 5.491
C11 3.798 -2.754 -0.105 10.793 7.477 -12.034
C12 3.363 -3.499 0.727 -10.617 -2.218 5.717
C13 1.867 -3.207 1.030 9.269 -0.326 -4.013
C14 1.303 -2.231 0.447 -5.507 5.438 0.110
H15 -5.537 3.394 0.248 0.908 -0.739 -0.584
H16 -4.692 1.859 -0.089 0.038 -0.149 -0.617
H17 -4.921 3.230 -1.333 0.227 -0.004 -1.945
H18 -1.411 1.969 0.840 0.596 -0.584 1.521
H19 -0.390 1.346 -1.995 -0.696 0.353 0.434
H20 0.404 0.404 0.716 0.802 -0.762 0.359
H21 3.813 -1.093 -1.603 1.681 1.470 -1.928
H22 4.988 -2.938 -0.516 -2.939 0.273 1.430
H23 3.812 -4.248 1.165 2.236 -3.573 2.190
H24 1.613 -3.766 1.719 -3.739 -4.856 6.449
H25 0.260 -1.933 1.029 2.340 -0.414 -2.342

Bond to hydrogen, length, relaxed length, force on H away from its neighbour:
C1–H15 1.146 1.088 -1.289
C1–H16 1.084 1.087 -0.016
C1–H17 1.039 1.087 1.754
C5–H18 1.060 1.094 1.473
C6–H19 1.103 1.081 -0.486
C7–H20 1.084 1.084 0.278
C10–H21 1.007 1.079 2.939
C11–H22 1.272 1.081 -3.250
C12–H23 0.977 1.080 4.749
C13–H24 0.923 1.081 8.785
C14–H25 1.231 1.081 -3.190

**CO[C@@H]1CC[C@H](c2ccco2)C1**

Energy above the relaxed shape: 0.306 eV

atom x y z Fx Fy Fz
C1 -0.304 -3.003 2.307 -4.413 -0.836 2.611
O2 -0.727 -2.040 1.413 0.753 0.293 -0.621
C3 0.363 -1.710 0.564 -0.023 0.373 -0.441
C4 1.373 -0.767 1.242 -0.018 0.011 0.012
C5 0.945 0.629 0.800 0.025 -0.015 -0.020
C6 0.578 0.398 -0.672 -0.036 0.015 -0.003
C7 -0.165 1.513 -1.306 -0.022 0.040 -0.022
C8 -1.434 1.669 -1.764 -0.002 -0.043 0.010
C9 -1.536 3.018 -2.239 0.052 0.017 0.002
C10 -0.320 3.577 -2.035 -0.024 -0.015 0.000
O11 0.531 2.678 -1.468 -0.016 -0.010 0.009
C12 -0.207 -0.916 -0.621 0.065 -0.003 -0.060
H13 -0.057 -3.944 1.875 0.620 -0.636 -0.688
H14 0.390 -2.687 3.047 1.017 0.418 0.309
H15 -1.292 -3.233 2.938 2.040 0.313 -1.115
H16 0.843 -2.641 0.243 -0.028 0.031 0.000
H17 2.376 -0.979 0.866 0.005 -0.002 -0.001
H18 1.390 -0.899 2.322 0.009 0.010 -0.010
H19 0.054 0.944 1.345 -0.011 0.005 0.007
H20 1.714 1.387 0.931 -0.003 0.000 0.005
H21 1.508 0.246 -1.229 0.007 -0.006 0.000
H22 -2.204 0.917 -1.769 0.016 0.020 0.000
H23 -2.393 3.499 -2.673 -0.009 0.002 -0.001
H24 0.086 4.553 -2.225 0.003 0.004 -0.005
H25 -1.254 -0.716 -0.392 -0.004 0.004 0.007
H26 -0.168 -1.467 -1.559 -0.004 0.015 0.013

Bond to hydrogen, length, relaxed length, force on H away from its neighbour:
C1–H13 1.064 1.095 0.985
C1–H14 1.063 1.093 1.004
C1–H15 1.195 1.086 -2.336
C3–H16 1.096 1.096 -0.039
C4–H17 1.092 1.092 0.005
C4–H18 1.088 1.088 -0.011
C5–H19 1.091 1.091 0.014
C5–H20 1.088 1.088 -0.002
C6–H21 1.095 1.095 0.007
C8–H22 1.076 1.076 -0.025
C9–H23 1.074 1.074 0.008
C10–H24 1.074 1.074 0.006
C12–H25 1.090 1.090 0.006
C12–H26 1.089 1.089 -0.019

**CC#CN(C(=O)O)c1cccs1**

Energy above the relaxed shape: 4.310 eV

atom x y z Fx Fy Fz
C1 -0.970 0.839 3.417 9.957 -0.242 -1.249
C2 -0.641 0.202 2.083 -1.313 1.782 3.590
C3 -0.442 -0.468 1.132 0.890 -1.386 -5.131
N4 -0.244 -0.941 -0.208 2.448 7.711 1.636
C5 -0.546 -2.115 -0.478 -4.247 -7.285 0.367
O6 -0.542 -2.754 -1.498 1.252 0.400 -1.870
O7 -1.213 -2.748 0.579 1.061 1.809 0.823
C8 0.341 0.042 -1.303 -4.200 -8.955 5.051
C9 0.735 1.163 -0.897 2.097 6.221 -1.060
C10 1.239 1.746 -2.059 2.608 1.381 -3.823
C11 1.236 0.832 -3.228 4.256 9.168 -0.851
S12 0.650 -0.515 -2.797 -2.510 -6.858 -0.707
H13 -0.240 0.135 4.192 -2.191 2.215 -1.795
H14 -1.903 0.740 3.679 -4.929 0.067 1.317
H15 -0.421 1.927 3.363 -1.970 -2.542 0.598
H16 -1.476 -3.564 0.204 -0.312 -1.255 -0.571
H17 0.661 1.753 -0.039 -0.277 -0.045 1.435
H18 1.808 2.730 -2.104 -1.124 -1.340 0.041
H19 1.785 1.106 -4.230 -1.496 -0.845 2.200

Bond to hydrogen, length, relaxed length, force on H away from its neighbour:
C1–H13 1.276 1.089 -3.565
C1–H14 0.974 1.088 5.068
C1–H15 1.220 1.089 -3.180
O7–H16 0.936 0.963 1.411
C9–H17 1.044 1.078 1.174
C10–H18 1.138 1.079 -1.723
C11–H19 1.175 1.076 -2.772

**[C-]#[N+]COc1ccccc1**

Energy above the relaxed shape: 0.295 eV

atom x y z Fx Fy Fz
C1 0.225 2.454 -2.803 0.014 0.001 -0.015
N2 -0.485 2.225 -1.900 -0.014 -0.002 0.015
C3 -1.347 1.946 -0.795 -0.017 0.000 0.008
O4 -0.640 1.603 0.352 0.031 -0.014 0.042
C5 -0.099 0.338 0.415 0.111 -0.236 0.067
C6 0.455 -0.003 1.645 0.826 -1.189 1.036
C7 1.052 -1.277 1.896 -2.819 1.758 -6.258
C8 1.032 -2.174 0.771 0.391 0.389 1.632
C9 0.483 -1.819 -0.451 0.049 0.118 0.263
C10 -0.084 -0.561 -0.644 -0.006 0.039 -0.010
H11 -2.038 1.158 -1.094 0.006 0.003 -0.002
H12 -1.895 2.852 -0.556 0.005 -0.008 -0.006
H13 0.430 0.723 2.445 -0.073 0.146 -0.044
H14 1.446 -1.518 2.777 1.504 -0.920 3.369
H15 1.473 -3.151 0.908 -0.012 -0.084 -0.145
H16 0.501 -2.517 -1.277 0.013 -0.007 0.057
H17 -0.474 -0.299 -1.615 -0.007 0.004 -0.011

Bond to hydrogen, length, relaxed length, force on H away from its neighbour:
C3–H11 1.090 1.090 -0.005
C3–H12 1.085 1.085 -0.011
C6–H13 1.081 1.081 0.067
C7–H14 0.995 1.081 3.802
C8–H15 1.081 1.081 0.053
C9–H16 1.082 1.082 -0.039
C10–H17 1.079 1.079 0.013

**COC/C=C/C=C/C(C)(C)C**

Energy above the relaxed shape: 2.352 eV

atom x y z Fx Fy Fz
C1 3.744 -2.079 1.776 4.233 2.260 -0.526
O2 3.721 -2.837 0.601 1.062 -1.660 1.631
C3 3.306 -2.234 -0.544 -2.799 4.738 2.042
C4 1.823 -1.845 -0.384 -1.971 -2.286 -0.020
C5 1.221 -0.627 -0.440 4.961 -1.106 -0.513
C6 -0.116 -0.368 -0.320 -1.738 5.764 -0.074
C7 -0.578 0.965 -0.374 -3.601 -7.206 0.439
C8 -2.067 1.272 -0.358 1.602 2.861 3.439
C9 -2.989 0.152 -0.072 -2.666 -0.206 2.056
C10 -2.436 2.011 -1.566 -1.237 2.580 -1.754
C11 -2.213 2.360 0.878 1.700 -0.979 -0.851
H12 4.301 -2.610 2.602 -0.902 0.297 -1.162
H13 2.848 -1.661 2.084 -2.194 0.104 0.585
H14 4.385 -1.046 1.581 -1.080 -2.302 0.316
H15 3.425 -2.863 -1.331 0.615 -1.777 -2.224
H16 3.753 -1.220 -0.687 0.629 -0.732 -0.214
H17 1.122 -2.771 -0.183 1.323 1.759 -0.351
H18 1.950 0.202 -0.638 -0.952 -0.382 0.204
H19 -0.821 -1.094 -0.159 -1.363 -1.897 0.275
H20 -0.002 1.741 -0.520 3.240 3.769 -0.717
H21 -2.753 -0.321 0.950 -0.301 0.422 -1.675
H22 -4.122 0.550 0.029 2.542 -0.735 -0.259
H23 -3.013 -0.571 -0.873 0.115 -0.460 -0.066
H24 -3.502 2.411 -1.476 1.202 -0.633 -0.189
H25 -2.389 1.343 -2.415 -0.050 0.004 -0.509
H26 -1.816 2.955 -1.805 -0.619 -1.615 0.533
H27 -1.596 3.287 0.783 -0.026 -1.064 -0.090
H28 -2.069 1.882 1.843 0.628 -0.138 0.033
H29 -3.181 2.715 0.956 -2.352 0.626 -0.360

Bond to hydrogen, length, relaxed length, force on H away from its neighbour:
C1–H12 1.129 1.086 -1.435
C1–H13 1.036 1.091 2.114
C1–H14 1.231 1.095 -2.544
C3–H15 1.014 1.089 2.899
C3–H16 1.117 1.098 -0.385
C4–H17 1.179 1.086 -2.229
C5–H18 1.122 1.087 -0.937
C6–H19 1.025 1.084 2.325
C7–H20 0.977 1.088 5.009
C9–H21 1.151 1.091 -1.723
C9–H22 1.205 1.089 -2.654
C9–H23 1.079 1.090 0.355
C10–H24 1.142 1.091 -1.358
C10–H25 1.081 1.089 0.395
C10–H26 1.154 1.091 -1.763
C11–H27 1.118 1.091 -0.889
C11–H28 1.086 1.089 0.173
C11–H29 1.034 1.092 2.390

**O=C/C=C/OCS**

Energy above the relaxed shape: 5.921 eV

atom x y z Fx Fy Fz
O1 1.034 0.103 3.249 -3.650 1.211 -5.584
C2 0.117 0.418 2.229 1.214 1.068 17.915
C3 0.164 0.152 1.009 2.288 -0.937 -5.956
C4 -0.714 0.783 0.286 10.841 -6.711 -10.114
O5 -0.737 0.420 -1.150 -2.784 2.333 2.509
C6 0.300 -0.051 -1.818 5.864 0.301 -0.088
S7 0.621 -2.072 -1.583 -3.609 2.752 -3.131
H8 -0.799 0.836 2.758 0.868 -0.070 -1.110
H9 1.086 -0.284 0.848 1.521 -1.214 -1.919
H10 -1.503 1.030 0.572 -12.102 4.662 4.041
H11 0.398 0.338 -2.881 -1.307 -1.361 0.857
H12 1.337 0.462 -1.499 -1.896 -1.405 0.239
H13 -0.633 -2.063 -2.624 2.753 -0.631 2.341

Bond to hydrogen, length, relaxed length, force on H away from its neighbour:
C2–H8 1.137 1.106 -1.241
C3–H9 1.033 1.078 2.170
C4–H10 0.875 1.082 13.552
C6–H11 1.136 1.083 -1.381
C6–H12 1.200 1.089 -2.175
S7–H13 1.630 1.336 -3.617